# Geometry, computed (isolated molecules, Å, at the energy minimum)

34
C11H21NO
O 1.0185 -1.0374 3.1657
C -0.1397 0.4636 -0.6433
C -1.1964 -0.1860 -2.8111
H -2.4401 -0.8213 0.3501
H 0.8294 0.3706 -1.1502
H -3.0854 -1.3136 -1.2102
H 3.7325 -0.8541 3.1299
H -1.6341 2.0458 -0.6512
C -2.4695 -0.5658 -0.7092
H 1.1884 2.6912 0.2994
H 3.7863 -1.2423 1.4002
H -1.0866 -2.6785 -1.7301
H -2.9710 0.3957 -0.8146
H -0.2149 -0.1602 -3.2885
H -1.1929 1.6088 1.8687
H -1.6644 0.7895 -2.9439
H 0.4669 1.6611 2.4551
H 0.5299 -1.9720 -1.6769
H -1.8058 -0.9242 -3.3341
H 2.1241 -0.2237 0.3415
C 1.8045 -0.8949 2.2432
H -0.3602 -2.2578 -0.1787
C 0.1013 0.2076 0.8673
C -0.5508 1.9433 -0.7409
C -0.4607 -1.9458 -1.2186
C -1.0734 -0.5498 -1.3318
C -0.1457 1.5551 1.5628
H -0.2553 2.3904 -1.6888
H -0.2803 3.5752 0.7076
H 3.2173 -2.4416 2.5796
C 0.1141 2.5882 0.4720
H -0.5685 -0.5492 1.2702
C 3.2299 -1.3848 2.3243
N 1.4529 -0.2835 1.0844

Structure: CC(=O)N[C@H]1CCC[C@@H]1C(C)(C)C

27
C9H15NO2
O 1.5436 -0.8379 -1.8029
H 0.7514 -3.2914 -2.7102
H 1.9918 3.3123 -0.8932
H -2.7578 -0.2075 -0.3429
C -1.8129 -0.0364 1.6538
C -1.9962 0.3612 0.1908
H -2.6271 0.3092 2.2876
H 1.2456 0.1069 0.7128
C -0.4657 0.6015 2.0231
H -0.4667 0.7209 -1.3391
H -0.6316 1.6057 2.4096
H -2.2543 1.4187 0.1320
O 0.0142 3.0757 0.6803
C 0.3383 0.7084 0.7118
H 2.8114 2.1058 0.1231
C 0.7140 -1.6336 -1.3881
H 0.0700 0.0304 2.7783
C 0.8292 -3.1157 -1.6395
N -0.3682 -1.2296 -0.6805
H 1.9480 1.5585 -1.2976
H -1.0290 -1.9121 -0.3563
C 1.9369 2.3019 -0.5004
H 0.0665 -3.6968 -1.1255
C -0.6067 0.1759 -0.4055
H 1.8138 -3.4459 -1.3186
C 0.7064 2.1372 0.3456
H -1.7648 -1.1232 1.7518

Structure: CC(=O)N[C@H]1CCC[C@@H]1C(C)=O

26
C8H14N2O2
C -2.1389 -0.8081 -0.0077
C 0.0073 0.2446 0.5606
H -3.3179 -2.4358 -0.6835
N -0.4663 1.9307 -1.9115
H -0.5631 2.8445 -2.3138
H 3.2556 0.0531 1.5169
C 1.0734 0.1159 1.6617
C 2.2162 -0.1944 -0.4062
O 1.7597 2.2403 -1.6408
H -0.5226 1.1939 0.6397
H 1.1019 -0.9199 2.0137
H 2.9387 0.1582 -1.1367
H -2.6885 -2.6787 0.9594
H -4.0125 -1.5377 0.6579
C -3.0870 -1.9474 0.2598
H 2.2920 -1.2813 -0.3279
O -2.4111 0.0741 -0.8153
C 2.3963 0.4381 0.9709
H 0.3147 -0.5213 -1.4565
H 2.5180 1.5152 0.8561
C 0.7603 1.5585 -1.4844
H -1.2819 1.3862 -1.6624
N -0.9850 -0.8097 0.6913
C 0.7902 0.1970 -0.7885
H -0.8044 -1.5644 1.3277
H 0.8549 0.7486 2.5194

Structure: CC(=O)N[C@H]1CCC[C@@H]1C(N)=O

29
C10H17NO
H 2.0984 -1.1603 -0.0740
C -0.7134 0.1098 2.3372
H -1.8950 -0.9600 -2.9830
C 0.9054 0.5243 0.5545
H -2.1620 0.7119 -2.3116
C -1.7945 -0.2901 -2.1429
H 0.4774 -1.3151 1.5070
H 0.7475 1.4186 -2.6667
C -1.3374 -0.9233 3.2440
C 2.3430 0.5365 -1.4231
H -0.8810 -1.9066 3.1521
H -1.2488 -0.5815 4.2724
H 1.2925 2.4344 -1.3364
C 2.1970 -0.0741 -0.0113
C -1.9491 -0.8625 -0.7598
H 2.3926 -0.2518 -2.1731
C -0.5945 -0.4359 -1.2512
C 0.0405 0.8081 -0.6862
H -2.4187 -0.2381 -0.0130
H -2.1568 -1.9184 -0.6719
N 0.3112 -0.3264 1.5609
H 1.1150 1.4835 1.0300
H 3.2541 1.1229 -1.5202
H 3.0496 0.1319 0.6327
O -1.1013 1.2664 2.3140
H -2.3966 -0.9938 3.0070
C 1.0854 1.4045 -1.6314
H -0.7481 1.5210 -0.4405
H 0.0880 -1.2359 -1.5154

Structure: CC(=O)N[C@H]1CCC[C@H]1C1CC1